Heats of reaction, calculated (gas phase, 298.15 K, ±0.7 kcal/mol)

reaction: type, reaction enthalpy (kcal/mol), ΔG (kcal/mol), log10 K
- c1ccc2c(c1)CC1CCC21 + ClCl = Clc1ccc2c(c1)CC1CCC21 + Cl: chlorination of the aromatic ring, -29.7, -29.3, 21.5
- c1ccc2c(c1)CC2 + ClCl = Clc1cccc2c1CC2 + Cl: chlorination of the aromatic ring, -30.1, -30.1, 22.1
- c1ccc2c(c1)CCCC1CCCCC1C2 + ClCl = Clc1ccc2c(c1)CC1CCCCC1CCC2 + Cl: chlorination of the aromatic ring, -30.0, -29.4, 21.6
- c1ccc2c(c1)CCCC1CCOCC21 + ClCl = Clc1ccc2c(c1)CCCC1CCOCC21 + Cl: chlorination of the aromatic ring, -29.5, -29.1, 21.3
- c1ccc2c(c1)CCN2 + O[N+](=O)[O-] = O=[N+]([O-])c1cccc2c1NCC2 + O: nitration of the aromatic ring with nitric acid, -34.4, -32.9, 24.1